## Conformers, calculated (gas phase, atoms numbered as in the SMILES, hydrogens last, ±0.1 kcal/mol)

### CN(C)COC(=O)OCC=O

conformer: shape, ΔE (kcal/mol)
1: C1-N2-C4-O5 62°; N2-C4-O5-C6 100°; C4-O5-C6-O7 3°; O5-C6-O8-C9 179°; C6-O8-C9-C10 70°, 0.00
2: C1-N2-C4-O5 -65°; N2-C4-O5-C6 -179°; C4-O5-C6-O7 -1°; O5-C6-O8-C9 178°; C6-O8-C9-C10 69°, 0.38
3: C1-N2-C4-O5 66°; N2-C4-O5-C6 -176°; C4-O5-C6-O7 0°; O5-C6-O8-C9 -178°; C6-O8-C9-C10 -174°, 1.25
4: C1-N2-C4-O5 65°; N2-C4-O5-C6 173°; C4-O5-C6-O7 -173°; O5-C6-O8-C9 -172°; C6-O8-C9-C10 76°, 2.96

### CCO[C@@](C)(CCNO)c1nnn[nH]1

1: C1-C2-O3-C4 -114°; C2-O3-C4-C5 61°; O3-C4-C6-C7 71°; C4-C6-C7-N8 -72°; C6-C7-N8-O9 81°; hydrogen bond O9-H···O3 1.89 Å; hydrogen bond N14-H···O9 1.95 Å, 0.00
2: C1-C2-O3-C4 109°; C2-O3-C4-C5 -56°; O3-C4-C6-C7 57°; C4-C6-C7-N8 -70°; C6-C7-N8-O9 -55°; hydrogen bond N8-H···O3 2.26 Å, 1.81
3: C1-C2-O3-C4 -177°; C2-O3-C4-C5 -60°; O3-C4-C6-C7 152°; C4-C6-C7-N8 58°; C6-C7-N8-O9 47°, 1.91
4: C1-C2-O3-C4 166°; C2-O3-C4-C5 51°; O3-C4-C6-C7 176°; C4-C6-C7-N8 -171°; C6-C7-N8-O9 57°, 2.43
5: C1-C2-O3-C4 168°; C2-O3-C4-C5 47°; O3-C4-C6-C7 56°; C4-C6-C7-N8 -175°; C6-C7-N8-O9 -55°, 2.48

### NCc1cc(C(=O)O)[nH]n1

1: H11-N1-C2-C3 -68°; N1-C2-C3-C4 -40°; C4-C5-C6-O7 -180°; C5-C6-O8-H16 -180°, 0.00
2: H11-N1-C2-C3 60°; N1-C2-C3-C4 -147°; C4-C5-C6-O7 180°; C5-C6-O8-H16 180°, 0.27
3: H11-N1-C2-C3 -175°; N1-C2-C3-C4 40°; C4-C5-C6-O7 1°; C5-C6-O8-H16 -180°, 1.03
4: H11-N1-C2-C3 56°; N1-C2-C3-C4 147°; C4-C5-C6-O7 0°; C5-C6-O8-H16 180°, 1.20

### C=Cc1ccc(C(N)=O)o1

1: C1-C2-C3-C4 -180°; C5-C6-C7-N8 -179°; C6-C7-N8-H16 -178°, 0.00
2: C1-C2-C3-C4 0°; C5-C6-C7-N8 180°; C6-C7-N8-H16 179°, 1.16
3: C1-C2-C3-C4 -179°; C5-C6-C7-N8 -10°; C6-C7-N8-H16 -23°, 3.13
4: C1-C2-C3-C4 2°; C5-C6-C7-N8 -9°; C6-C7-N8-H16 -24°, 4.40

### COC(=O)Cc1ccncn1

1: C1-O2-C3-O4 0°; O2-C3-C5-C6 -161°; C3-C5-C6-C7 -64°, 0.00
2: C1-O2-C3-O4 0°; O2-C3-C5-C6 130°; C3-C5-C6-C7 65°, 0.10

### CN(C)C/C=C/C(=O)CF

1: C1-N2-C4-C5 -68°; N2-C4-C5-C6 130°; C5-C6-C7-O8 -4°; C6-C7-C9-F10 -2°, 0.00
2: C1-N2-C4-C5 -77°; N2-C4-C5-C6 -12°; C5-C6-C7-O8 -1°; C6-C7-C9-F10 3°, 0.04
3: C1-N2-C4-C5 67°; N2-C4-C5-C6 -131°; C5-C6-C7-O8 168°; C6-C7-C9-F10 -40°, 0.93
4: C1-N2-C4-C5 161°; N2-C4-C5-C6 -13°; C5-C6-C7-O8 -4°; C6-C7-C9-F10 -180°, 1.37
5: C1-N2-C4-C5 67°; N2-C4-C5-C6 -130°; C5-C6-C7-O8 2°; C6-C7-C9-F10 180°, 1.68